Relaxed molecules, computed positions (Å). Atoms in the order of the SMILES, hydrogens last

atom x y z
C1 1.472 -0.702 1.175
C2 1.470 0.103 -0.094
N3 0.737 1.382 -0.167
C4 0.268 0.230 -0.947
C5 -1.027 -0.415 -0.586
C6 -2.248 0.382 -0.475
O7 -1.573 -0.095 0.695
H8 2.175 -0.274 1.889
H9 0.487 -0.726 1.634
H10 1.785 -1.728 0.975
H11 2.424 0.150 -0.603
H12 0.143 1.440 0.658
H13 0.412 0.334 -2.017
H14 -1.128 -1.462 -0.854
H15 -2.183 1.452 -0.625
H16 -3.211 -0.075 -0.658

Bonds of each atom but hydrogen, with their lengths:
C1: C2 1.503, H8 1.090, H9 1.087, H10 1.091
C2: C1 1.503, N3 1.476, C4 1.479, H11 1.082
N3: C2 1.476, C4 1.468, H12 1.018
C4: C2 1.479, N3 1.468, C5 1.491, H13 1.085
C5: C4 1.491, C6 1.462, O7 1.429, H14 1.085
C6: C5 1.462, O7 1.432, H15 1.082, H16 1.082
O7: C5 1.429, C6 1.432

SMILES: C[C@@H]1N[C@@H]1[C@@H]1CO1


atom x y z
C1 3.926 -1.272 -2.346
C2 2.845 -2.137 -1.713
C3 1.455 -1.535 -1.857
C4 1.266 -0.309 -0.981
O5 2.081 -0.008 -0.119
N6 0.148 0.448 -1.189
C7 -0.973 0.069 -2.024
C8 -0.059 1.619 -0.349
C9 -0.917 1.317 0.854
C10 -0.401 0.540 1.896
C11 -1.186 0.227 2.996
C12 -2.488 0.706 3.040
N13 -3.324 0.374 4.200
O14 -2.840 -0.346 5.060
O15 -4.456 0.837 4.235
C16 -3.028 1.481 2.029
C17 -2.228 1.782 0.933
H18 4.906 -1.735 -2.245
H19 3.964 -0.296 -1.867
H20 3.734 -1.128 -3.410
H21 2.840 -3.122 -2.185
H22 3.062 -2.283 -0.656
H23 1.269 -1.278 -2.901
H24 0.694 -2.268 -1.573
H25 -1.180 0.853 -2.754
H26 -1.867 -0.080 -1.414
H27 -0.767 -0.852 -2.554
H28 -0.536 2.389 -0.959
H29 0.920 1.971 -0.034
H30 0.619 0.185 1.833
H31 -0.807 -0.369 3.811
H32 -4.044 1.832 2.108
H33 -2.630 2.388 0.131

Bonds of each atom but hydrogen, with their lengths:
C1: C2 1.522, H18 1.089, H19 1.088, H20 1.091
C2: C1 1.522, C3 1.522, H21 1.092, H22 1.089
C3: C2 1.522, C4 1.519, H23 1.091, H24 1.094
C4: C3 1.519, O5 1.224, N6 1.366
O5: C4 1.224
N6: C4 1.366, C7 1.448, C8 1.456
C7: N6 1.448, H25 1.091, H26 1.092, H27 1.082
C8: N6 1.456, C9 1.508, H28 1.092, H29 1.087
C9: C8 1.508, C10 1.398, C17 1.393
C10: C9 1.398, C11 1.387, H30 1.082
C11: C10 1.387, C12 1.388, H31 1.078
C12: C11 1.388, N13 1.468, C16 1.384
N13: C12 1.468, O14 1.222, O15 1.224
O14: N13 1.222
O15: N13 1.224
C16: C12 1.384, C17 1.390, H32 1.078
C17: C9 1.393, C16 1.390, H33 1.083

Double bonds: C4=O5, N13=O14
Aromatic bonds: C9:C10, C9:C17, C10:C11, C11:C12, C12:C16, C16:C17

SMILES: CCCC(=O)N(C)Cc1ccc([N+](=O)[O-])cc1


atom x y z
C1 -3.147 0.904 -3.758
C2 -2.623 1.531 -2.506
O3 -2.931 2.616 -2.076
O4 -1.735 0.719 -1.888
C5 -1.211 1.191 -0.632
O6 -0.594 2.418 -0.751
C7 -2.340 1.233 0.339
N8 -3.181 1.215 1.131
C9 -0.183 0.162 -0.204
C10 0.440 0.469 1.156
C11 1.459 -0.575 1.519
C12 2.790 -0.431 1.130
C13 3.727 -1.417 1.420
C14 3.342 -2.563 2.107
C15 2.018 -2.715 2.503
C16 1.084 -1.727 2.210
H17 -3.830 1.591 -4.244
H18 -2.318 0.661 -4.418
H19 -3.658 -0.023 -3.509
H20 -1.276 3.051 -1.015
H21 -0.663 -0.816 -0.194
H22 0.583 0.155 -0.979
H23 -0.343 0.503 1.917
H24 0.906 1.453 1.122
H25 3.094 0.463 0.599
H26 4.756 -1.288 1.114
H27 4.069 -3.329 2.336
H28 1.713 -3.600 3.043
H29 0.055 -1.846 2.525

Bonds of each atom but hydrogen, with their lengths:
C1: C2 1.495, H17 1.084, H18 1.087, H19 1.087
C2: C1 1.495, O3 1.207, O4 1.353
O3: C2 1.207
O4: C2 1.353, C5 1.440
C5: O4 1.440, O6 1.379, C7 1.490, C9 1.516
O6: C5 1.379, H20 0.967
C7: C5 1.490, N8 1.155
N8: C7 1.155
C9: C5 1.516, C10 1.527, H21 1.089, H22 1.090
C10: C9 1.527, C11 1.503, H23 1.092, H24 1.089
C11: C10 1.503, C12 1.394, C16 1.395
C12: C11 1.394, C13 1.391, H25 1.083
C13: C12 1.391, C14 1.391, H26 1.081
C14: C13 1.391, C15 1.390, H27 1.081
C15: C14 1.390, C16 1.391, H28 1.081
C16: C11 1.395, C15 1.391, H29 1.083

Double bond: C2=O3
Triple bond: C7#N8
Aromatic bonds: C11:C12, C11:C16, C12:C13, C13:C14, C14:C15, C15:C16

SMILES: CC(=O)O[C@@](O)(C#N)CCc1ccccc1